Enthalpies of isomers, computed (gas phase, 298.15 K)

C7H9BO (±1.7 kJ/mol)

isomer: ΔH relative to the lowest isomer listed (kJ/mol)
- CBOc1ccccc1: 0
- BCOc1ccccc1: 228

C6H6N2O3S (±2 kJ/mol)

- CC(=O)Nc1nc(C(=O)O)cs1: 0
- CC(=O)Oc1csc(C(N)=O)n1: 31
- CC(=O)Oc1nc(C(N)=O)cs1: 37
- CS(=O)(=O)c1ccnc(C=O)n1: 218
- O=C(O)Sc1cnccc1NO: 223
- CS(=O)(=O)c1cnc(C=O)cn1: 228
- CC(=O)Nc1ccc([N+](=O)[O-])s1: 355
- O=[N+]([O-])[C@]1(NO)Cc2cscc21: 664

C6H13N2O2P (±0.9 kJ/mol)

- C[P@](C[N+](=O)[O-])[C@@H]1CCCN1: 0
- C[P@](C[N+](=O)[O-])[C@H]1CCCN1: 7

C10H13ClN4OS (±1.1 kJ/mol)

- O/N=C\N[C@H]1CSC[C@]1(Cl)Cc1cncnc1: 0
- O/N=C\N[C@H]1CSC[C@@]1(Cl)Cc1cncnc1: 3
- O/N=C/N[C@H]1CSC[C@]1(Cl)Cc1cncnc1: 8
- O/N=C/N[C@H]1CSC[C@@]1(Cl)Cc1cncnc1: 12

C7H10O2S (±0.8 kJ/mol)

- C[S@](=O)[C@H]1C[C@H]1/C=C/C=O: 0
- C[S@](=O)[C@H]1C[C@@H]1/C=C/C=O: 1
- C[S@](=O)[C@H]1C[C@@H]1/C=C\C=O: 6
- C[S@](=O)[C@@H]1C[C@H]1/C=C\C=O: 15

C9H12O4 (±1 kJ/mol)

- C=C(C)[C@H]1COC(=O)[C@@H]1CC(=O)O: 0
- C=C(C)[C@H]1COC(=O)[C@H]1CC(=O)O: 5

C11H17F2N9O2 (±1.4 kJ/mol)

- C#C[C@H]1[C@H](NN)[C@](F)(N(C)C)N[C@@]1(O[C@H](F)c1nnn[nH]1)C(N)=O: 0
- C#C[C@H]1[C@H](NN)[C@](F)(N(C)C)N[C@]1(O[C@H](F)c1nnn[nH]1)C(N)=O: 0
- C#C[C@H]1[C@H](NN)[C@](F)(N(C)C)N[C@@]1(O[C@@H](F)c1nnn[nH]1)C(N)=O: 7
- C#C[C@H]1[C@H](NN)[C@@](F)(N(C)C)N[C@@]1(O[C@@H](F)c1nnn[nH]1)C(N)=O: 11

C7H13Br (±0.8 kJ/mol)

- CC(C)(C)/C=C/CBr: 0
- CC(C)(C)/C=C\CBr: 18